## Geometry (calculated, isolated molecules, Å, at the energy minimum)

### C[C@@H](c1coc(NC[C@@H]2SCO[C@H]2[N+](=O)[O-])n1)[C@@H](O)C(N)=O, C11H16N4O6S

38
C11H16N4O6S
C -2.810 -2.315 -0.949
C -2.518 -0.885 -1.404
C -2.266 0.014 -0.239
C -3.038 0.968 0.309
O -2.353 1.515 1.386
C -1.194 0.842 1.403
N -0.279 1.211 2.341
C 0.890 0.369 2.527
C 1.941 0.638 1.451
S 3.400 -0.411 1.663
C 4.293 0.930 2.538
O 3.443 2.069 2.576
C 2.501 2.042 1.581
N 3.089 2.471 0.234
O 4.286 2.668 0.164
O 2.281 2.584 -0.672
N -1.063 -0.064 0.487
C -1.320 -0.831 -2.364
O -0.147 -1.392 -1.806
C -1.669 -1.560 -3.654
N -0.810 -2.535 -4.009
O -2.664 -1.257 -4.289
H -3.684 -2.331 -0.300
H -3.010 -2.953 -1.809
H -1.965 -2.728 -0.402
H -3.373 -0.499 -1.960
H -4.010 1.370 0.104
H -0.667 1.658 3.153
H 0.622 -0.688 2.494
H 1.312 0.588 3.506
H 1.518 0.478 0.462
H 5.203 1.157 1.990
H 4.510 0.656 3.566
H 1.734 2.784 1.788
H -1.147 0.214 -2.645
H -0.072 -1.041 -0.908
H -0.003 -2.712 -3.440
H -0.961 -3.021 -4.872

Rotational constants (GHz): 0.411, 0.142, 0.125

### C[C@@H](c1coc(S(=O)(=O)C[C@@H](O)c2ccccc2)n1)c1cnns1, C15H15N3O4S2

39
C15H15N3O4S2
C -1.491 3.255 -1.797
C -0.513 2.084 -1.934
C 0.232 1.870 -0.655
C 1.541 2.052 -0.363
O 1.736 1.759 0.956
C 0.513 1.410 1.386
S 0.316 0.986 3.100
O 1.621 0.686 3.600
O -0.483 2.010 3.691
C -0.656 -0.491 3.030
C 0.133 -1.757 2.712
O -0.773 -2.803 3.033
C 0.601 -1.825 1.277
C -0.269 -2.241 0.270
C 0.160 -2.293 -1.051
C 1.459 -1.913 -1.377
C 2.329 -1.492 -0.377
C 1.904 -1.455 0.948
N -0.422 1.457 0.499
C -1.220 0.829 -2.363
C -0.985 0.081 -3.487
N -1.794 -1.004 -3.636
N -2.654 -1.138 -2.686
S -2.497 0.082 -1.539
H -2.200 3.059 -0.994
H -2.044 3.396 -2.724
H -0.951 4.171 -1.562
H 0.219 2.318 -2.710
H 2.404 2.361 -0.922
H -1.462 -0.315 2.317
H -1.077 -0.562 4.034
H 1.004 -1.789 3.371
H -0.360 -3.635 2.789
H -1.280 -2.531 0.524
H -0.519 -2.622 -1.825
H 1.791 -1.954 -2.405
H 3.342 -1.204 -0.623
H 2.581 -1.131 1.728
H -0.236 0.285 -4.236

Rotational constants (GHz): 0.323, 0.191, 0.161

### C[C@@H](c1cocc1[C@@H](O)F)[C@@H]1C[C@@H]2CNCO[C@H]2N1, C13H19FN2O3

38
C13H19FN2O3
C -2.970 1.363 -0.395
C -1.704 1.108 0.417
C -1.671 -0.281 0.989
C -2.134 -1.425 0.421
O -1.934 -2.501 1.228
C -1.338 -2.027 2.351
C -1.149 -0.689 2.273
C -0.553 0.158 3.351
O 0.666 0.689 3.064
F -1.470 1.191 3.616
C -0.464 1.429 -0.434
C -0.340 0.580 -1.732
C 1.147 0.279 -1.802
C 1.708 -0.922 -2.541
N 3.126 -1.079 -2.193
C 3.360 -1.071 -0.777
O 2.828 0.066 -0.075
C 1.456 0.105 -0.327
N 0.799 1.222 0.339
H -3.045 0.685 -1.246
H -2.978 2.382 -0.783
H -3.854 1.224 0.224
H -1.690 1.801 1.260
H -2.640 -1.632 -0.505
H -1.119 -2.751 3.115
H -0.470 -0.401 4.282
H 0.706 0.921 2.107
H -0.527 2.487 -0.697
H -0.723 1.110 -2.602
H -0.901 -0.351 -1.627
H 1.690 1.174 -2.129
H 1.619 -0.841 -3.623
H 1.179 -1.829 -2.233
H 3.667 -0.344 -2.631
H 2.908 -1.971 -0.350
H 4.427 -1.064 -0.580
H 0.986 -0.825 0.032
H 1.403 2.028 0.213

Rotational constants (GHz): 0.561, 0.282, 0.262

### C[C@@H](c1cocc1[C@H](O)F)[C@@H]1C[C@@H]2CNCO[C@H]2N1, C13H19FN2O3

38
C13H19FN2O3
C -1.772 1.521 -2.361
C -0.673 1.518 -1.302
C -1.231 1.526 0.093
C -2.362 0.900 0.519
O -2.535 1.042 1.859
C -1.493 1.788 2.302
C -0.665 2.122 1.281
C 0.521 3.033 1.422
O 1.516 2.828 0.520
F 0.996 2.868 2.731
C 0.276 0.326 -1.541
C -0.420 -1.065 -1.473
C 0.587 -1.916 -0.719
C 0.191 -3.147 0.078
N 1.335 -3.580 0.889
C 1.914 -2.516 1.659
O 2.285 -1.347 0.906
C 1.137 -0.892 0.256
N 1.387 0.300 -0.541
H -1.339 1.538 -3.362
H -2.404 0.636 -2.289
H -2.409 2.397 -2.249
H -0.072 2.420 -1.423
H -3.126 0.341 0.011
H -1.469 2.003 3.354
H 0.229 4.082 1.365
H 1.548 1.875 0.269
H 0.717 0.466 -2.529
H -1.348 -0.995 -0.903
H -0.659 -1.446 -2.464
H 1.415 -2.186 -1.385
H -0.131 -3.978 -0.548
H -0.634 -2.903 0.754
H 2.042 -3.988 0.290
H 2.826 -2.861 2.134
H 1.191 -2.208 2.420
H 0.362 -0.647 1.000
H 2.266 0.145 -1.023

Rotational constants (GHz): 0.507, 0.308, 0.267

### C[C@@H](c1cocn1)[C@@H]1[C@H](F)CO[C@@H]1Nc1nc(N(C)C(N)=O)ns1, C13H17FN6O3S

41
C13H17FN6O3S
C 2.178 -1.267 -0.383
C 1.338 -1.977 0.678
C 2.164 -2.964 1.435
C 2.076 -4.310 1.501
O 3.069 -4.769 2.324
C 3.708 -3.651 2.717
N 3.232 -2.554 2.237
C 0.739 -0.967 1.653
C -0.155 -1.537 2.737
F -1.093 -2.403 2.148
C -0.870 -0.308 3.249
O -0.885 0.631 2.169
C -0.169 0.111 1.058
N -1.056 -0.430 0.050
C -1.594 0.391 -0.889
N -1.099 1.556 -1.213
C -1.856 2.084 -2.227
N -1.478 3.324 -2.696
C -0.312 3.946 -2.069
C -2.108 4.055 -3.727
N -3.190 3.488 -4.298
O -1.676 5.143 -4.062
N -2.881 1.401 -2.694
S -2.976 -0.020 -1.841
H 2.999 -0.727 0.088
H 1.573 -0.562 -0.952
H 2.603 -1.990 -1.077
H 0.529 -2.520 0.190
H 1.423 -5.044 1.069
H 4.542 -3.776 3.384
H 1.556 -0.451 2.164
H 0.364 -2.107 3.504
H -0.329 0.127 4.090
H -1.889 -0.539 3.553
H 0.367 0.933 0.596
H -1.618 -1.214 0.342
H -0.177 4.910 -2.540
H -0.479 4.064 -1.002
H 0.570 3.327 -2.218
H -3.617 4.016 -5.034
H -3.524 2.581 -4.014

Rotational constants (GHz): 0.514, 0.093, 0.090

### C[C@@H](c1cocn1)[C@@H]1[C@H](Nc2nc(N(C)C(N)=O)ns2)OC[C@@H]1F, C13H17FN6O3S

41
C13H17FN6O3S
C -0.619 -1.715 -3.999
C -0.542 -1.041 -2.630
C -1.234 0.283 -2.643
C -0.766 1.517 -2.359
O -1.796 2.409 -2.488
C -2.847 1.644 -2.842
N -2.592 0.385 -2.950
C -1.177 -1.913 -1.550
C -1.173 -1.333 -0.134
N 0.081 -0.708 0.186
C 0.189 0.204 1.180
N 1.340 0.636 1.630
C 1.102 1.588 2.586
N 2.208 2.160 3.179
C 3.519 1.689 2.735
C 2.198 3.163 4.172
N 0.989 3.595 4.585
O 3.244 3.599 4.616
N -0.141 1.905 2.888
S -1.149 0.974 1.956
O -1.474 -2.437 0.703
C -1.073 -3.651 0.061
C -0.544 -3.270 -1.309
F 0.849 -3.120 -1.243
H -0.172 -1.077 -4.759
H -0.083 -2.663 -3.996
H -1.657 -1.895 -4.276
H 0.503 -0.870 -2.375
H 0.186 1.912 -2.059
H -3.784 2.148 -2.998
H -2.225 -2.087 -1.810
H -1.958 -0.591 0.011
H 0.928 -1.218 -0.019
H 3.608 0.618 2.898
H 4.259 2.223 3.317
H 3.655 1.892 1.676
H 0.135 3.212 4.213
H 1.002 4.297 5.299
H -1.943 -4.302 -0.022
H -0.301 -4.150 0.646
H -0.745 -4.012 -2.077

Rotational constants (GHz): 0.366, 0.125, 0.109